## Heats of reaction, computed (isolated molecules, 298.15 K, ±0.03 eV)

reaction: reaction enthalpy (eV)
NC(=O)c1cccc(C(=O)CCl)c1 + hydrogen ([H][H]) → NC(=O)c1cccc(C(O)CCl)c1: -0.759